# Vibrations (calculated, isolated molecules, harmonic)

## CS[C@@H](CN)CCl, C4H10ClNS

Frequencies (harmonic, cm-1): 69, 93, 108, 153, 194, 204, 231, 286, 322, 391, 488, 693, 744, 751, 833, 882, 922, 978, 986, 1062, 1085, 1113, 1170, 1194, 1263, 1310, 1337, 1361, 1393, 1405, 1476, 1486, 1492, 1499, 1670, 3034, 3046, 3052, 3094, 3102, 3134, 3148, 3159, 3501, 3588
Zero-point energy: 374 kJ/mol
Entropy at 298.15 K (vibrations below 60 cm^-1 counted as 60): 404.2 J/(mol K)
Rotational constants (GHz): 2.039, 1.132, 0.798

## CS(=O)(=O)[C@@H]1CCC[C@@H]1c1ccccc1, C12H16O2S

Frequencies (harmonic, cm-1): 51, 58, 77, 84, 144, 178, 193, 221, 242, 247, 284, 335, 353, 397, 411, 468, 502, 524, 580, 627, 631, 660, 679, 711, 769, 779, 820, 861, 868, 910, 923, 931, 952, 971, 980, 984, 990, 1008, 1020, 1031, 1052, 1065, 1092, 1130, 1155, 1174, 1176, 1204, 1211, 1219, 1238, 1278, 1286, 1312, 1330, 1336, 1349, 1353, 1353, 1359, 1362, 1400, 1456, 1462, 1487, 1497, 1499, 1519, 1535, 1630, 1653, 3003, 3050, 3063, 3067, 3077, 3082, 3110, 3122, 3131, 3161, 3162, 3184, 3191, 3194, 3206, 3216
Zero-point energy: 686 kJ/mol
Entropy at 298.15 K (vibrations below 60 cm^-1 counted as 60): 488.5 J/(mol K)
Rotational constants (GHz): 0.889, 0.456, 0.374

## CS(=O)(=O)[C@@H]1CCC[C@H]1c1ccccc1, C12H16O2S

Frequencies (harmonic, cm-1): 28, 50, 53, 99, 128, 164, 193, 220, 252, 256, 281, 321, 342, 405, 412, 482, 506, 538, 541, 600, 627, 652, 712, 718, 772, 782, 850, 861, 879, 901, 928, 934, 945, 968, 970, 981, 990, 1007, 1018, 1046, 1050, 1090, 1097, 1106, 1148, 1173, 1177, 1188, 1201, 1227, 1251, 1264, 1285, 1308, 1328, 1342, 1350, 1352, 1355, 1356, 1371, 1398, 1458, 1460, 1488, 1495, 1497, 1514, 1534, 1632, 1653, 3035, 3047, 3059, 3061, 3063, 3090, 3107, 3114, 3124, 3165, 3166, 3167, 3176, 3187, 3196, 3208
Zero-point energy: 685 kJ/mol
Entropy at 298.15 K (vibrations below 60 cm^-1 counted as 60): 491.9 J/(mol K)
Rotational constants (GHz): 0.907, 0.387, 0.326

## C=C(C)CC(=O)O/N=C/COC, C8H13NO3

Frequencies (harmonic, cm-1): 14, 30, 48, 74, 91, 100, 114, 185, 190, 197, 266, 268, 343, 368, 414, 430, 458, 536, 557, 582, 682, 774, 847, 902, 920, 922, 947, 954, 972, 1007, 1033, 1052, 1070, 1116, 1133, 1180, 1188, 1219, 1229, 1309, 1314, 1335, 1372, 1402, 1416, 1448, 1463, 1481, 1491, 1495, 1502, 1508, 1516, 1690, 1712, 1847, 3010, 3032, 3033, 3044, 3073, 3097, 3101, 3104, 3132, 3134, 3146, 3150, 3235
Zero-point energy: 538 kJ/mol
Entropy at 298.15 K (vibrations below 60 cm^-1 counted as 60): 498.5 J/(mol K)
Rotational constants (GHz): 2.847, 0.306, 0.294

## CS(=O)(=O)/C=C/C[N+](=O)[O-], C4H7NO4S

Frequencies (harmonic, cm-1): 17, 46, 86, 100, 182, 202, 213, 297, 318, 395, 424, 465, 505, 543, 646, 743, 756, 810, 862, 928, 969, 976, 989, 1031, 1037, 1181, 1229, 1245, 1316, 1355, 1374, 1385, 1413, 1461, 1462, 1467, 1616, 1697, 3061, 3094, 3157, 3166, 3178, 3179, 3189
Zero-point energy: 322 kJ/mol
Entropy at 298.15 K (vibrations below 60 cm^-1 counted as 60): 430.5 J/(mol K)
Rotational constants (GHz): 2.485, 0.561, 0.552

## C=C[C@@H]1CCN(S)C1, C6H11NS

Frequencies (harmonic, cm-1): 49, 80, 131, 239, 286, 321, 344, 378, 400, 486, 624, 679, 768, 844, 882, 937, 969, 989, 998, 1020, 1025, 1037, 1083, 1102, 1161, 1182, 1233, 1249, 1278, 1302, 1313, 1322, 1330, 1360, 1382, 1467, 1500, 1505, 1525, 1694, 2535, 2938, 2961, 3069, 3071, 3110, 3121, 3126, 3132, 3146, 3238
Zero-point energy: 424 kJ/mol
Entropy at 298.15 K (vibrations below 60 cm^-1 counted as 60): 384.2 J/(mol K)
Rotational constants (GHz): 4.465, 0.882, 0.777